Reaction enthalpies from bond strengths (computed, isolated molecules, 298.15 K, bond dissociation enthalpies in kJ/mol, machine-learned potential, ±2 kJ/mol)

NC(=O)c1cc2cccc(N)c2[nH]1 + methane, C → Cc1cc2cccc(N)c2[nH]1 + formamide, NC=O
Broken: C-C in NC(=O)c1cc2cccc(N)c2[nH]1 464.5, C-H in methane, C 438.0
Formed: C-C in Cc1cc2cccc(N)c2[nH]1 464.7, C-H in formamide, NC=O 392.6
ΔH = 902.5 - 857.3 = 45.2 kJ/mol

NC(=O)c1cc2cccc([N+](=O)[O-])c2[nH]1 + hydrogen fluoride, F → O=[N+]([O-])c1cccc2cc(F)[nH]c12 + formamide, NC=O
Broken: C-C in NC(=O)c1cc2cccc([N+](=O)[O-])c2[nH]1 458.2, F-H in hydrogen fluoride, F 570.3
Formed: C-F in O=[N+]([O-])c1cccc2cc(F)[nH]c12 543.0, C-H in formamide, NC=O 392.6
ΔH = 1028.5 - 935.6 = 92.9 kJ/mol

NC(=O)c1cccc2cc(Br)[nH]c12 + hydrogen chloride, Cl → NC(=O)Cl + Brc1cc2ccccc2[nH]1
Broken: C-C in NC(=O)c1cccc2cc(Br)[nH]c12 447.1, Cl-H in hydrogen chloride, Cl 431.1
Formed: C-Cl in NC(=O)Cl 353.2, C-H in Brc1cc2ccccc2[nH]1 475.9
ΔH = 878.2 - 829.1 = 49.1 kJ/mol